## Tautomers (computed, isolated molecules, 298.15 K, ±0.4 to 0.9 kcal/mol)

tautomer A,tautomer B,ΔH (A to B) (kcal/mol),ΔG (A to B) (kcal/mol)
CC(=O)C1=CNC(=CCO)C(SC2CCCCC2O)=N1,CC(=O)c1cnc(CCO)c(SC2CCCCC2O)n1,-15.8,-16.4
CC(O)=c1cnc(=CCO)c(SC2CCCCC2O)n1,CC(=O)c1cnc(CCO)c(SC2CCCCC2O)n1,-26.6,-26.1
C=C(O)C1C=NC(=CCO)C(SC2CCCCC2O)=N1,CC(=O)c1cnc(CCO)c(SC2CCCCC2O)n1,-40.1,-41.2
CC(=O)C1C=NC(=CCO)C(SC2CCCCC2O)=N1,CC(=O)c1cnc(CCO)c(SC2CCCCC2O)n1,-28.8,-28.0
CC(=O)c1cnc(CN=c2ncc3nn[nH]c3[nH]2)[nH]1,CC(=O)c1cnc(CNc2ncc3n[nH]nc3n2)[nH]1,-18.8,-17.9
CC(=O)c1c[nH]c(CNc2ncc3n[nH]nc3n2)n1,CC(=O)c1cnc(CNc2ncc3n[nH]nc3n2)[nH]1,-0.5,-0.7
C=C(O)c1cnc(CN=c2ncc3n[nH]nc3[nH]2)[nH]1,CC(=O)c1cnc(CNc2ncc3n[nH]nc3n2)[nH]1,-29.7,-30.5
CC(O)=C1C=NC(CNc2ncc3[nH]nnc3n2)=N1,CC(=O)c1cnc(CNc2ncc3n[nH]nc3n2)[nH]1,-19.9,-20.1
C=C(O)c1cnc2nccnc2n1,CC(=O)c1cnc2nccnc2n1,-6.8,-7.7
C=C(O)c1cncnc1N(CC1CSCS1)C(F)F,CC(=O)c1cncnc1N(CC1CSCS1)C(F)F,-7.5,-8.0
C=C(O)c1cncnn1,CC(=O)c1cncnn1,-8.0,-8.9
C=C(O)c1cnn(C(N)=O)n1,CC(=O)c1cnn(C(N)=O)n1,-10.1,-10.8
C=C(O)c1cnn(C(=N)O)n1,CC(=O)c1cnn(C(N)=O)n1,-26.1,-27.3
CC(=O)c1cnn(C(=N)O)n1,CC(=O)c1cnn(C(N)=O)n1,-16.0,-16.5
CC(O)=C1C=NN=N1,CC(=O)c1cnn[nH]1,-19.5,-20.0
CC(=O)c1c[nH]nn1,CC(=O)c1cnn[nH]1,0.3,0.3
C=C(O)c1c[nH]nn1,CC(=O)c1cnn[nH]1,-10.9,-11.7
C=C(O)c1cn[nH]n1,CC(=O)c1cnn[nH]1,-7.9,-8.6
C=C(O)c1cnncn1,CC(=O)c1cnncn1,-6.7,-7.6
C=C(O)c1cnnnc1OC(F)(F)F,CC(=O)c1cnnnc1OC(F)(F)F,-8.8,-9.2
C=C(O)c1cnoc1,CC(=O)c1cnoc1,-12.2,-12.6
C=C(O)c1cnsc1,CC(=O)c1cnsc1,-11.4,-11.8
C=C(O)c1cnsn1,CC(=O)c1cnsn1,-9.3,-10.1